**Dissociation curves (calculated, isolated molecules, molecules kept rigid in the shapes that they have in contact, zero with the same shapes far apart, from a machine-learned potential, ±0.1 kcal/mol)**

**C[P@@H]SC and methane (C), S···C**

distance (Å),energy (kcal/mol)
3.66,-0.9
3.86,-1.5
4.06,-1.6
4.26,-1.5
4.46,-1.3
4.76,-1.0
5.06,-0.8
5.56,-0.4
6.06,-0.3
7.06,-0.1
8.06,0.0
10.06,0.0

**COCC(=N)N and acetonitrile (CC#N), N···C**

distance (Å),energy (kcal/mol)
2.81,-4.0
3.01,-6.3
3.21,-6.9
3.41,-6.5
3.61,-5.9
3.91,-4.7
4.21,-3.7
4.71,-2.4
5.21,-1.7
6.21,-0.8
7.21,-0.5
9.21,-0.2

**CC(C)C1CC1 and acetonitrile (CC#N), C···C**

distance (Å),energy (kcal/mol)
3.13,-1.7
3.33,-2.9
3.53,-3.2
3.73,-3.0
3.93,-2.7
4.23,-2.1
4.53,-1.5
5.03,-0.9
5.53,-0.6
6.53,-0.3
7.53,-0.1
9.53,0.0

**C#C[C@@H](Br)CO and dimethyl sulfide (CSC), Br···S**

distance (Å),energy (kcal/mol)
3.46,-4.1
3.66,-5.6
3.86,-6.0
4.06,-5.7
4.26,-5.1
4.56,-4.1
4.86,-3.0
5.36,-1.8
5.86,-1.0
6.86,-0.3
7.86,-0.1
9.86,0.0

**O=C(O)C1=CC1 and methane (C), C···C**

distance (Å),energy (kcal/mol)
3.04,-0.5
3.24,-1.3
3.44,-1.5
3.64,-1.4
3.84,-1.2
4.14,-0.9
4.44,-0.6
4.94,-0.3
5.44,-0.2
6.44,-0.1
7.44,0.0
9.44,0.0

**CC[C@@H](C)C=O and methane (C), C···C**

distance (Å),energy (kcal/mol)
3.17,-0.4
3.37,-1.2
3.57,-1.4
3.77,-1.3
3.97,-1.1
4.27,-0.8
4.57,-0.6
5.07,-0.3
5.57,-0.2
6.57,-0.1
7.57,0.0
9.57,0.0